Geometry of CS(=O)(=O)[C@@H]1C[C@@H](O)NC[C@@]1(F)C(F)(F)F, C7H11F4NO3S, computed (isolated molecules, Å, at the energy minimum):

27
CS(=O)(=O)[C@@H]1C[C@@H](O)NC[C@@]1(F)C(F)(F)F C7H11F4NO3S
C 1.1664 0.9311 -1.9538
C -0.7942 -1.9987 0.3100
H 0.9387 2.6457 1.4521
H -1.3719 -0.9772 -1.4764
C -1.3730 -0.7762 -0.4052
C -0.1311 2.6539 1.6232
N 0.6516 -1.9659 0.4320
O -2.1841 1.0875 1.7326
F 2.4009 0.7011 -2.3890
H -0.6547 3.2637 0.8924
C 0.9201 0.2596 -0.6039
H 0.9558 -1.6567 -1.5944
H 0.9046 -1.5678 1.3275
S -0.7636 1.0091 1.5540
F 0.3107 0.4685 -2.8700
H -0.7449 -3.8726 -0.1091
H 2.3585 -1.3118 -0.5859
H -0.9799 1.3134 -0.7250
C 1.2755 -1.2283 -0.6440
O 0.0103 0.1754 2.4286
F 0.9993 2.2532 -1.8745
H -2.4023 -0.6044 -0.1021
O -1.1973 -3.1051 -0.4685
C -0.5410 0.4863 -0.1654
F 1.8032 0.8918 0.2625
H -0.3631 2.9951 2.6299
H -1.1947 -2.0708 1.3224

Rotational constants (GHz): 0.610, 0.479, 0.346